Conformers, computed (gas phase, atoms numbered as in the SMILES, hydrogens last, machine-learned potential, ±0.4 kJ/mol):

**C=CC(=O)[C@H]1C[C@](/C=N\O)(B(O)O)CCO1**

| conformer | shape | relative energy (kJ/mol) |
| --- | --- | --- |
| 1 | C1-C2-C3-O4 3°; C2-C3-C5-C6 -130°; C6-C7-C8-N9 169°; C8-N9-O10-H24 180°; C6-C7-B11-O12 177°; C3 on C5 equatorial; C8 on C7 equatorial; B11 on C7 axial; hydrogen bond O12-H···O10 1.86 Å | 0.0 |
| 2 | C1-C2-C3-O4 -10°; C2-C3-C5-C6 -149°; C6-C7-C8-N9 -70°; C8-N9-O10-H24 178°; C6-C7-B11-O12 -35°; C3 on C5 axial; C8 on C7 axial; B11 on C7 equatorial | 14.3 |
| 3 | C1-C2-C3-O4 -169°; C2-C3-C5-C6 -97°; C6-C7-C8-N9 167°; C8-N9-O10-H24 179°; C6-C7-B11-O12 5°; C3 on C5 equatorial; C8 on C7 equatorial; B11 on C7 axial; hydrogen bond O13-H···O10 1.92 Å | 19.1 |
| 4 | C1-C2-C3-O4 3°; C2-C3-C5-C6 -85°; C6-C7-C8-N9 -73°; C8-N9-O10-H24 -175°; C6-C7-B11-O12 180° | 28.2 |
| 5 | C1-C2-C3-O4 -165°; C2-C3-C5-C6 66°; C6-C7-C8-N9 -73°; C8-N9-O10-H24 -173°; C6-C7-B11-O12 -21°; C3 on C5 axial; C8 on C7 axial; B11 on C7 equatorial | 28.5 |

**C=CC(=O)[C@H]1C[C@@](/C=N/O)(B(O)O)CCO1**

| conformer | shape | relative energy (kJ/mol) |
| --- | --- | --- |
| 1 | C1-C2-C3-O4 3°; C2-C3-C5-C6 176°; C6-C7-C8-N9 7°; C8-N9-O10-H24 -179°; C6-C7-B11-O12 158°; hydrogen bond O13-H···O4 2.04 Å | 0.0 |
| 2 | C1-C2-C3-O4 -1°; C2-C3-C5-C6 -164°; C6-C7-C8-N9 96°; C8-N9-O10-H24 -180°; C6-C7-B11-O12 76°; hydrogen bond O13-H···N9 1.89 Å | 1.0 |
| 3 | C1-C2-C3-O4 -2°; C2-C3-C5-C6 -113°; C6-C7-C8-N9 12°; C8-N9-O10-H24 180°; C6-C7-B11-O12 -178°; C3 on C5 equatorial; C8 on C7 axial; B11 on C7 equatorial | 6.2 |
| 4 | C1-C2-C3-O4 -177°; C2-C3-C5-C6 84°; C6-C7-C8-N9 -156°; C8-N9-O10-H24 -177°; C6-C7-B11-O12 19°; C3 on C5 equatorial; C8 on C7 axial; B11 on C7 equatorial; hydrogen bond O13-H···N9 2.29 Å | 10.3 |
| 5 | C1-C2-C3-O4 -178°; C2-C3-C5-C6 80°; C6-C7-C8-N9 134°; C8-N9-O10-H24 179°; C6-C7-B11-O12 -135°; hydrogen bond O12-H···N9 1.88 Å; hydrogen bond O13-H···O16 1.88 Å | 15.5 |